**Electron affinities of radicals, computed (isolated molecules, 298.15 K, machine-learned potential, ±0.019 eV)**

radical: anion; electron affinity (eV)
[S]C1C=CCC1: [S-]C1C=CCC1; 2.098
CC[CH]S(=O)(=O)NCF: CC[CH-]S(=O)(=O)NCF; 2.107
CCCS(=O)(=O)[N]CF: CCCS(=O)(=O)[N-]CF; 3.494
CC[N]C(=O)CCN: CC[N-]C(=O)CCN; 2.791
CCNC(=O)[CH]CN: CCNC(=O)[CH-]CN; 1.507
C[N]C(=O)OCO: C[N-]C(=O)OCO; 2.934
CNC(=O)OC[O]: CNC(=O)OC[O-]; 3.021
C=Cc1cccc([O])n1: C=Cc1cccc([O-])n1; 2.788
O=C1[N]CC1F: O=C1[N-]CC1F; 3.091
O=C1NC[C]1F: O=C1NC[C-]1F; 1.729
[O]C(O)CBr: [O-]C(O)CBr; 2.964
[CH2]C(=O)N=CF: [CH2-]C(=O)N=CF; 2.316